## Computed bond dissociation enthalpies (gas phase, 298.15 K, from a machine-learned potential, ±2 kJ/mol)

### COC(=O)c1ncccc1F

| bond | radicals formed | bond dissociation enthalpy (kJ/mol) |
| --- | --- | --- |
| C-O | [CH3] + [O]C(=O)c1ncccc1F | 363.0 |
| C-C | CO[C]=O + Fc1[c]nccc1 | 403.7 |
| C-O | C[O] + O=[C]c1ncccc1F | 413.3 |
| C-H | [CH2]OC(=O)c1ncccc1F + [H] | 414.0 |
| C-H | COC(=O)c1n[c]ccc1F + [H] | 452.5 |
| C-H | COC(=O)c1nc[c]cc1F + [H] | 474.0 |
| C-H | COC(=O)c1ncc[c]c1F + [H] | 481.2 |
| C-F | COC(=O)c1[c]cccn1 + [F] | 513.2 |

### COC(=O)c1ncccc1N

| bond | radicals formed | bond dissociation enthalpy (kJ/mol) |
| --- | --- | --- |
| C-O | [CH3] + Nc1cccnc1C([O])=O | 366.6 |
| N-H | COC(=O)c1ncccc1[NH] + [H] | 402.1 |
| C-H | [CH2]OC(=O)c1ncccc1N + [H] | 414.0 |
| C-O | C[O] + Nc1cccnc1[C]=O | 418.4 |
| C-C | CO[C]=O + Nc1[c]nccc1 | 429.4 |
| C-H | COC(=O)c1n[c]ccc1N + [H] | 451.1 |
| C-N | COC(=O)c1[c]cccn1 + [NH2] | 457.5 |
| C-H | COC(=O)c1nc[c]cc1N + [H] | 471.4 |
| C-H | COC(=O)c1ncc[c]c1N + [H] | 472.4 |

### COC(=O)c1ncccc1N(C)C

| bond | radicals formed | bond dissociation enthalpy (kJ/mol) |
| --- | --- | --- |
| C-N | C[N]c1cccnc1C(=O)OC + [CH3] | 292.7 |
| C-O | [CH3] + CN(C)c1cccnc1C([O])=O | 341.8 |
| C-H | [CH2]N(C)c1cccnc1C(=O)OC + [H] | 382.2 |
| C-N | COC(=O)c1[c]cccn1 + C[N]C | 385.8 |
| C-C | CO[C]=O + CN(C)c1[c]nccc1 | 389.0 |
| C-O | C[O] + CN(C)c1cccnc1[C]=O | 411.5 |
| C-H | [CH2]OC(=O)c1ncccc1N(C)C + [H] | 414.5 |
| C-H | COC(=O)c1n[c]ccc1N(C)C + [H] | 453.5 |
| C-H | COC(=O)c1ncc[c]c1N(C)C + [H] | 467.4 |
| C-H | COC(=O)c1nc[c]cc1N(C)C + [H] | 470.8 |

### COC(=O)c1ncccc1OC

| bond | radicals formed | bond dissociation enthalpy (kJ/mol) |
| --- | --- | --- |
| C-O | COC(=O)c1ncccc1[O] + [CH3] | 277.3 |
| C-O | [CH3] + COc1cccnc1C([O])=O | 358.2 |
| C-C | CO[C]=O + COc1[c]nccc1 | 394.7 |
| C-H | [CH2]Oc1cccnc1C(=O)OC + [H] | 409.7 |
| C-O | C[O] + COc1cccnc1[C]=O | 410.7 |
| C-O | COC(=O)c1[c]cccn1 + C[O] | 414.7 |
| C-H | [CH2]OC(=O)c1ncccc1OC + [H] | 414.7 |
| C-H | COC(=O)c1n[c]ccc1OC + [H] | 455.2 |
| C-H | COC(=O)c1ncc[c]c1OC + [H] | 469.7 |
| C-H | COC(=O)c1nc[c]cc1OC + [H] | 471.9 |

### COC(=O)c1ncccc1S(C)(=O)=O

| bond | radicals formed | bond dissociation enthalpy (kJ/mol) |
| --- | --- | --- |
| C-S | COC(=O)c1ncccc1[S](=O)=O + [CH3] | 308.9 |
| C-S | COC(=O)c1[c]cccn1 + C[S](=O)=O | 339.3 |
| C-O | [CH3] + CS(=O)(=O)c1cccnc1C([O])=O | 380.5 |
| C-C | CO[C]=O + CS(=O)(=O)c1[c]nccc1 | 413.3 |
| C-H | [CH2]OC(=O)c1ncccc1S(C)(=O)=O + [H] | 419.6 |
| C-O | C[O] + CS(=O)(=O)c1cccnc1[C]=O | 422.5 |
| C-H | [CH2]S(=O)(=O)c1cccnc1C(=O)OC + [H] | 436.3 |
| C-H | COC(=O)c1n[c]ccc1S(C)(=O)=O + [H] | 453.3 |
| C-H | COC(=O)c1nc[c]cc1S(C)(=O)=O + [H] | 477.1 |
| C-H | COC(=O)c1ncc[c]c1S(C)(=O)=O + [H] | 479.7 |

### COc1cccnc1C

| bond | radicals formed | bond dissociation enthalpy (kJ/mol) |
| --- | --- | --- |
| C-O | [CH3] + Cc1ncccc1[O] | 267.4 |
| C-H | [CH2]c1ncccc1OC + [H] | 378.4 |
| C-H | [CH2]Oc1cccnc1C + [H] | 409.3 |
| C-C | COc1[c]nccc1 + [CH3] | 412.2 |
| C-O | C[O] + Cc1[c]cccn1 | 424.8 |
| C-H | COc1cc[c]nc1C + [H] | 453.7 |
| C-H | COc1[c]ccnc1C + [H] | 468.3 |
| C-H | COc1c[c]cnc1C + [H] | 472.2 |